# Computed conformers (isolated molecules, atoms numbered as in the SMILES, hydrogens last, machine-learned potential, ±0.4 kJ/mol)

## C[C@H]1C[C@@H](C)OCS1

conformer: shape, ΔE (kJ/mol)
- 1: C1 on C2 equatorial; C5 on C4 equatorial, 0.00
- 2: differs in other angles, 23.21
- 3: C1 on C2 axial; C5 on C4 axial, 26.53
- 4: differs in other angles, 29.90

## C[C@H]1C[C@H](/C=C/N2CC[C@@H](N)N[C@H]2OC(=O)c2cc[nH]c2)CN1

- 1: C3-C4-C5-C6 120°; C5-C6-N7-C8 -13°; C9-C10-N11-H38 -65°; N12-C13-O14-C15 -70°; C13-O14-C15-O16 -2°, 0.00
- 2: C3-C4-C5-C6 9°; C5-C6-N7-C8 3°; C9-C10-N11-H38 178°; N12-C13-O14-C15 -138°; C13-O14-C15-O16 9°, 3.11
- 3: C3-C4-C5-C6 121°; C5-C6-N7-C8 3°; C9-C10-N11-H38 167°; N12-C13-O14-C15 -136°; C13-O14-C15-O16 7°, 5.33
- 4: C3-C4-C5-C6 122°; C5-C6-N7-C8 -8°; C9-C10-N11-H38 -59°; N12-C13-O14-C15 -101°; C13-O14-C15-O16 -4°, 12.25
- 5: C3-C4-C5-C6 -124°; C5-C6-N7-C8 5°; C9-C10-N11-H38 68°; N12-C13-O14-C15 -71°; C13-O14-C15-O16 2°, 13.76

## C[C@@H]1C[C@H](/C=C/c2ccc(C(F)(F)F)cn2)C1

- 1: C3-C4-C5-C6 129°; C5-C6-C7-C8 179°; C9-C10-C11-F12 -62°, 0.00
- 2: C3-C4-C5-C6 128°; C5-C6-C7-C8 -2°; C9-C10-C11-F12 -148°, 3.33
- 3: C3-C4-C5-C6 9°; C5-C6-C7-C8 -3°; C9-C10-C11-F12 -178°, 4.58

## C[C@@H]1C[C@@H](/C=C/c2ccc(C(F)(F)F)cn2)C1

- 1: C3-C4-C5-C6 -131°; C5-C6-C7-C8 180°; C9-C10-C11-F12 -119°, 0.00
- 2: C3-C4-C5-C6 -128°; C5-C6-C7-C8 -1°; C9-C10-C11-F12 51°, 2.49
- 3: C3-C4-C5-C6 -128°; C5-C6-C7-C8 1°; C9-C10-C11-F12 -145°, 2.86
- 4: C3-C4-C5-C6 -13°; C5-C6-C7-C8 -2°; C9-C10-C11-F12 -60°, 4.12
- 5: C3-C4-C5-C6 -7°; C5-C6-C7-C8 -3°; C9-C10-C11-F12 45°, 5.43